Conformers (calculated, gas phase, atoms numbered as in the SMILES, hydrogens last, from a machine-learned potential, ±0.1 kcal/mol)

C=C[C@@H]1CCCN[C@]2(OC)CCO[C@H]12:

| conformer | shape | ΔE (kcal/mol) |
| --- | --- | --- |
| 1 | C1-C2-C3-C4 -121°; N7-C8-O9-C10 -51° | 0.00 |
| 2 | C1-C2-C3-C4 110°; N7-C8-O9-C10 65° | 1.15 |
| 3 | C1-C2-C3-C4 -29°; N7-C8-O9-C10 -51° | 1.38 |
| 4 | C1-C2-C3-C4 8°; N7-C8-O9-C10 65° | 1.71 |
| 5 | C1-C2-C3-C4 8°; N7-C8-O9-C10 -58° | 2.00 |

C[P@@](CNN)[C@@H]1CC[C@H](C(=O)Nc2cncc(NO)c2Br)C1:

| conformer | shape | ΔE (kcal/mol) |
| --- | --- | --- |
| 1 | C1-P2-C3-N4 161°; P2-C3-N4-N5 61°; C3-N4-N5-H29 -166°; C1-P2-C6-C7 -62°; C8-C9-C10-O11 103° | 0.00 |
| 2 | C1-P2-C3-N4 54°; P2-C3-N4-N5 179°; C3-N4-N5-H29 86°; C1-P2-C6-C7 -167°; C8-C9-C10-O11 -9° | 0.64 |
| 3 | C1-P2-C3-N4 52°; P2-C3-N4-N5 -177°; C3-N4-N5-H29 -85°; C1-P2-C6-C7 -172°; C8-C9-C10-O11 -18° | 1.68 |
| 4 | C1-P2-C3-N4 -81°; P2-C3-N4-N5 -79°; C3-N4-N5-H29 -89°; C1-P2-C6-C7 -161°; C8-C9-C10-O11 86° | 1.78 |
| 5 | C1-P2-C3-N4 54°; P2-C3-N4-N5 -173°; C3-N4-N5-H29 158°; C1-P2-C6-C7 -173°; C8-C9-C10-O11 -117° | 2.67 |

C[P@@](CNN)[C@H]1CC[C@@H](C(=O)Nc2cncc(NO)c2Br)C1:

| conformer | shape | ΔE (kcal/mol) |
| --- | --- | --- |
| 1 | C1-P2-C3-N4 53°; P2-C3-N4-N5 177°; C3-N4-N5-H29 -30°; C1-P2-C6-C7 80°; C8-C9-C10-O11 21° | 0.00 |
| 2 | C1-P2-C3-N4 -83°; P2-C3-N4-N5 -78°; C3-N4-N5-H29 81°; C1-P2-C6-C7 -178°; C8-C9-C10-O11 88° | 0.32 |
| 3 | C1-P2-C3-N4 -76°; P2-C3-N4-N5 -178°; C3-N4-N5-H29 84°; C1-P2-C6-C7 75°; C8-C9-C10-O11 63° | 0.64 |
| 4 | C1-P2-C3-N4 -77°; P2-C3-N4-N5 -178°; C3-N4-N5-H29 85°; C1-P2-C6-C7 69°; C8-C9-C10-O11 33° | 1.94 |
| 5 | C1-P2-C3-N4 -164°; P2-C3-N4-N5 -175°; C3-N4-N5-H29 86°; C1-P2-C6-C7 76°; C8-C9-C10-O11 121° | 2.89 |

C[P@@](CNN)[C@H]1CC[C@H](C(=O)Nc2cncc(NO)c2Br)C1:

| conformer | shape | ΔE (kcal/mol) |
| --- | --- | --- |
| 1 | C1-P2-C3-N4 -176°; P2-C3-N4-N5 171°; C3-N4-N5-H29 -32°; C1-P2-C6-C7 70°; C8-C9-C10-O11 -25° | 0.00 |
| 2 | C1-P2-C3-N4 59°; P2-C3-N4-N5 90°; C3-N4-N5-H29 -95°; C1-P2-C6-C7 71°; C8-C9-C10-O11 -89°; hydrogen bond N5-H···O11 2.22 Å | 0.59 |
| 3 | C1-P2-C3-N4 41°; P2-C3-N4-N5 -177°; C3-N4-N5-H29 76°; C1-P2-C6-C7 -179°; C8-C9-C10-O11 -14° | 1.19 |
| 4 | C1-P2-C3-N4 168°; P2-C3-N4-N5 71°; C3-N4-N5-H29 -84°; C1-P2-C6-C7 61°; C8-C9-C10-O11 86° | 1.24 |
| 5 | C1-P2-C3-N4 -172°; P2-C3-N4-N5 -173°; C3-N4-N5-H29 -153°; C1-P2-C6-C7 67°; C8-C9-C10-O11 95° | 3.33 |

O=[N+]([O-])[C@@H](c1nccs1)[C@@H]1CCCSCC1:

| conformer | shape | ΔE (kcal/mol) |
| --- | --- | --- |
| 1 | O1-N2-C4-C5 122°; N2-C4-C5-N6 -116°; N2-C4-C10-C11 176° | 0.00 |
| 2 | O1-N2-C4-C5 143°; N2-C4-C5-N6 -143°; N2-C4-C10-C11 -72° | 1.20 |
| 3 | O1-N2-C4-C5 -61°; N2-C4-C5-N6 99°; N2-C4-C10-C11 174° | 1.29 |
| 4 | O1-N2-C4-C5 118°; N2-C4-C5-N6 -120°; N2-C4-C10-C11 179° | 1.67 |
| 5 | O1-N2-C4-C5 -68°; N2-C4-C5-N6 91°; N2-C4-C10-C11 175° | 2.81 |

O=[N+]([O-])[C@@H](c1nccs1)[C@H]1CCCSCC1:

| conformer | shape | ΔE (kcal/mol) |
| --- | --- | --- |
| 1 | O1-N2-C4-C5 -83°; N2-C4-C5-N6 89°; N2-C4-C10-C11 55° | 0.00 |
| 2 | O1-N2-C4-C5 92°; N2-C4-C5-N6 83°; N2-C4-C10-C11 57° | 0.35 |
| 3 | O1-N2-C4-C5 115°; N2-C4-C5-N6 -125°; N2-C4-C10-C11 57° | 0.57 |
| 4 | O1-N2-C4-C5 -70°; N2-C4-C5-N6 99°; N2-C4-C10-C11 55° | 1.45 |
| 5 | O1-N2-C4-C5 102°; N2-C4-C5-N6 87°; N2-C4-C10-C11 55° | 1.74 |